Geometry (calculated, isolated molecules, Å, at the energy minimum):

25
C12H12S
C -3.692 1.774 -0.735
H 1.573 -2.019 1.786
H 5.116 0.273 -0.500
C 0.093 -0.464 1.227
H -1.969 1.460 -2.075
H 4.878 -0.473 -2.080
H -0.833 -1.966 2.585
C 4.510 -0.441 -1.056
C -2.380 1.367 -1.082
C 1.932 0.240 -0.973
H 0.981 -2.121 0.067
C -0.308 0.327 0.030
H -1.389 -2.067 0.853
C 0.798 -1.780 1.074
S -2.671 0.798 1.389
C -3.983 1.532 0.579
H 0.386 0.135 2.082
C 3.102 -0.061 -1.022
H 0.237 1.251 -1.781
H -4.390 2.217 -1.428
H -4.901 1.734 1.105
C 0.568 0.636 -0.953
C -1.685 0.821 -0.027
C -0.626 -1.749 1.548
H 4.653 -1.425 -0.612
SMILES: CC#C/C=C(/c1cccs1)C1CC1

25
C12H12S
H 1.471 -1.820 2.460
C -0.316 -0.244 -0.929
H -1.590 4.585 1.669
H -0.545 4.605 0.246
H -0.584 -1.051 -4.177
C -0.561 -0.520 -3.239
H 2.244 -2.019 0.104
H 0.660 -3.445 2.358
C -0.078 0.256 1.510
H -0.739 -2.679 0.471
H 0.146 4.842 1.854
H -0.079 -2.176 -1.862
C 0.977 -2.553 1.841
H 0.072 -0.155 2.499
H 1.477 -3.669 -0.024
C -0.292 -1.126 -1.988
C -0.258 1.660 1.433
C 1.457 -2.687 0.423
C -0.412 2.860 1.403
C -0.090 -0.605 0.466
C 0.118 -2.062 0.714
S -0.674 1.354 -1.499
C -0.786 0.822 -3.120
C -0.610 4.298 1.290
H -1.009 1.529 -3.901
SMILES: CC#C/C=C(\c1cccs1)C1CC1

42
C15H26S
H -1.380 0.934 -3.401
C -1.719 0.020 -2.903
H 1.843 -1.432 -0.481
C -2.460 0.404 -1.628
H -0.123 -2.192 2.844
H 1.679 -0.763 1.622
H 3.372 0.658 0.676
C 0.270 -0.103 3.120
C -0.808 -1.207 0.373
C 1.750 -0.912 -1.434
H 1.840 2.643 0.830
H 3.736 2.018 -0.363
H -1.319 -1.358 3.816
C 1.209 0.169 1.944
C 1.648 1.841 0.112
H 0.037 -1.887 0.509
H 1.859 -1.666 -2.215
H -1.118 1.955 -0.996
S 3.173 0.176 -1.654
H -2.389 -0.489 -3.598
C -1.513 1.013 -0.599
H 2.021 0.792 2.327
C -0.497 -0.844 -2.609
H -2.952 -0.476 -1.205
C 3.015 1.219 -0.186
H -2.065 1.273 0.306
H 1.258 2.327 -0.784
H -0.298 0.810 3.328
H 0.651 0.803 -2.012
C 0.580 0.932 0.764
H 0.873 -0.299 4.009
H -0.116 1.636 1.236
H 0.078 -0.987 -3.527
H -0.798 -1.840 -2.276
C -0.694 -1.262 2.926
H -3.253 1.117 -1.857
C -1.580 -1.130 1.695
H -2.157 -0.204 1.755
C 0.415 -0.171 -1.578
H -1.448 -1.692 -0.361
C -0.310 0.116 -0.237
H -2.311 -1.940 1.712
SMILES: C1CC[C@H]2CCSC[C@H]3CCCC[C@]23CC1

42
C15H26S
C 0.781 -0.928 -2.560
C 1.091 -0.074 -1.337
C -0.876 2.791 0.861
H 0.453 -0.655 4.242
H 0.456 -3.022 -3.018
H -2.007 0.329 0.208
H 1.839 -0.296 3.221
H 1.136 2.601 1.584
H -0.993 -1.781 0.799
C -0.113 -1.690 0.159
H -1.348 -2.345 -1.503
C -0.370 -2.570 -1.077
H -0.149 1.212 2.941
H -1.056 -0.118 2.263
H -1.265 3.769 -1.018
H 1.559 -0.786 -3.312
H 1.640 0.403 1.075
C -1.348 0.311 -0.666
H 2.057 -0.397 -0.934
H -2.245 1.636 -2.097
C 1.074 -2.264 0.957
C -0.048 0.289 2.365
H 2.002 -1.720 0.785
H 1.005 2.449 -0.146
C 0.807 -0.651 3.210
H -0.522 1.793 -1.998
S 0.782 -2.389 2.735
C 0.521 2.168 0.792
H -1.773 -0.439 -1.330
C 0.689 -2.394 -2.157
H -1.487 2.225 1.566
C -1.602 2.879 -0.481
C 0.574 0.640 0.996
H -2.667 3.027 -0.286
H 1.663 -2.721 -1.781
H 1.259 -3.296 0.656
H -0.160 -0.611 -3.016
H -0.803 3.796 1.278
C -1.415 1.661 -1.388
C 0.046 -0.184 -0.210
H -0.416 -3.612 -0.750
H 1.229 0.967 -1.628
SMILES: C1CC[C@H]2CCSC[C@@H]3CCCC[C@]23CC1

21
C7H7F3O4
O -0.305 -0.932 2.975
C 1.487 0.955 -2.880
H -2.094 -0.168 0.289
H -3.769 -1.415 4.125
F 3.605 -0.069 -2.993
O -0.867 0.538 -1.872
O 1.352 0.537 -1.532
C -1.251 -0.746 2.252
H 1.061 0.222 -3.562
C -1.173 -0.304 0.838
F 3.541 1.987 -2.360
C -2.699 -1.336 3.981
H 0.933 -0.216 0.811
C 0.010 -0.083 0.266
O -2.527 -0.913 2.622
C 2.963 1.087 -3.153
H -2.215 -2.296 4.139
C 0.073 0.356 -1.144
H -2.269 -0.603 4.659
F 3.137 1.481 -4.419
H 1.007 1.918 -3.041
SMILES: COC(=O)/C=C/C(=O)OCC(F)(F)F

21
C7H7F3O4
H -2.823 0.720 1.612
O 0.691 0.746 -0.922
H 4.179 0.244 -1.970
H -1.675 -2.379 -1.448
O 2.317 -0.513 -1.829
C -1.695 -0.435 -0.440
C 0.203 -1.466 -1.678
F -1.629 -0.566 3.559
C -1.194 0.549 2.972
H 3.259 0.825 -0.552
O -2.537 0.299 -0.879
H 0.624 -2.269 -2.264
C -1.736 0.698 1.574
H 2.880 1.456 -2.164
C -1.048 -1.528 -1.221
F -1.602 1.586 3.713
C 1.063 -0.287 -1.422
F 0.137 0.528 2.997
C 3.215 0.583 -1.611
O -1.265 -0.416 0.833
H -1.363 1.623 1.140
SMILES: COC(=O)/C=C\C(=O)OCC(F)(F)F